A distorted molecule, calculated positions (Å) and forces (eV/Å, ±0.009). Atoms in the order of the SMILES, hydrogens last

C[Si](C)(C)CC[C@@H](Br)CN

Energy above the relaxed shape: 0.522 eV

{"atoms": ["C", "Si", "C", "C", "C", "C", "C", "Br", "C", "N", "H", "H", "H", "H", "H", "H", "H", "H", "H", "H", "H", "H", "H", "H", "H", "H", "H", "H"],
 "positions": [[-2.81, -0.039, 0.128], [-1.418, -0.876, 1.058], [-1.171, -2.602, 0.386], [-1.834, -0.957, 2.877], [0.165, 0.111, 0.845], [0.588, 0.322, -0.606], [1.857, 1.134, -0.789], [3.389, 0.152, -0.045], [2.147, 1.457, -2.249], [3.31, 2.277, -2.527], [-2.577, -0.009, -1.159], [-2.951, 0.988, 0.468], [-3.751, -0.57, 0.279], [-0.345, -3.106, 0.892], [-0.951, -2.591, -0.682], [-2.067, -3.208, 0.53], [-1.032, -1.436, 3.441], [-2.748, -1.526, 3.048], [-1.98, 0.042, 3.291], [0.966, -0.399, 1.388], [0.038, 1.084, 1.332], [-0.202, 0.861, -1.144], [0.713, -0.636, -1.117], [1.824, 2.046, -0.194], [2.241, 0.521, -2.802], [1.265, 1.972, -2.639], [3.236, 3.168, -2.053], [4.143, 1.826, -2.171]],
 "forces": [[0.628, 0.056, -3.29], [0.113, -0.032, -0.168], [0.01, -0.017, 0.013], [-0.035, 0.019, -0.028], [-0.021, 0.005, 0.003], [-0.017, 0.049, -0.012], [0.012, -0.029, 0.008], [-0.002, 0.002, -0.001], [0.007, 0.001, -0.013], [0.006, -0.007, -0.002], [-0.723, -0.08, 3.85], [0.026, 0.028, -0.199], [0.009, 0.0, -0.206], [-0.016, 0.008, -0.007], [-0.001, 0.012, 0.011], [-0.002, -0.002, 0.001], [0.002, -0.001, -0.012], [-0.002, -0.005, 0.009], [-0.004, 0.01, 0.015], [-0.002, 0.001, 0.005], [0.006, -0.003, -0.003], [0.022, -0.016, 0.018], [0.001, -0.02, -0.006], [-0.003, 0.015, 0.007], [-0.005, -0.001, 0.003], [-0.003, -0.005, 0.003], [0.0, 0.012, 0.004], [-0.006, 0.0, -0.002]]}